Calculated bond lengths and angles (isolated molecules, atoms numbered as in the SMILES, hydrogens last)

**OCCCO/C=C\[C@H]1CO1**

bond: length (Å)
- O1-C2: 1.414
- C2-C3: 1.525
- C3-C4: 1.510
- C4-O5: 1.431
- O5-C6: 1.355
- C6=C7: 1.335
- C7-C8: 1.479
- C8-C9: 1.467
- C9-O10: 1.432
- O10-C8: 1.442

angle: value (degrees)
- O1-C2-C3: 112.3
- C2-C3-C4: 111.9
- C3-C4-O5: 108.1
- C4-O5-C6: 113.2
- O5-C6-C7: 122.7
- C6-C7-C8: 126.3
- C7-C8-C9: 124.3
- C7-C8-O10: 118.6
- C9-C8-O10: 59.0
- C8-C9-O10: 59.6
- C9-O10-C8: 61.4

**OCCCO/C=C/S**

bond: length (Å)
- O1-C2: 1.415
- C2-C3: 1.521
- C3-C4: 1.511
- C4-O5: 1.429
- O5-C6: 1.351
- C6=C7: 1.338
- C7-S8: 1.763

angle: value (degrees)
- O1-C2-C3: 113.1
- C2-C3-C4: 113.5
- C3-C4-O5: 108.6
- C4-O5-C6: 116.5
- O5-C6-C7: 127.1
- C6-C7-S8: 118.9